Conformers of C=CC/C=C/[C@@H](O)[S@@](C)=O (computed, gas phase, atoms numbered as in the SMILES, hydrogens last, machine-learned potential, ±0.4 kJ/mol):

conformer,shape,ΔE (kJ/mol)
1,C1-C2-C3-C4 -12°; C2-C3-C4-C5 111°; C4-C5-C6-O7 -9°; C5-C6-O7-H19 83°; C5-C6-S8-C9 165°; hydrogen bond O7-H···O10 1.96 Å,0.00
2,C1-C2-C3-C4 116°; C2-C3-C4-C5 -11°; C4-C5-C6-O7 -4°; C5-C6-O7-H19 86°; C5-C6-S8-C9 162°; hydrogen bond O7-H···O10 1.94 Å,1.46
3,C1-C2-C3-C4 119°; C2-C3-C4-C5 120°; C4-C5-C6-O7 -2°; C5-C6-O7-H19 85°; C5-C6-S8-C9 162°; hydrogen bond O7-H···O10 1.95 Å,1.70
4,C1-C2-C3-C4 9°; C2-C3-C4-C5 -117°; C4-C5-C6-O7 -4°; C5-C6-O7-H19 86°; C5-C6-S8-C9 162°; hydrogen bond O7-H···O10 1.94 Å,1.89
5,C1-C2-C3-C4 117°; C2-C3-C4-C5 117°; C4-C5-C6-O7 135°; C5-C6-O7-H19 161°; C5-C6-S8-C9 86°; hydrogen bond O7-H···O10 2.10 Å,3.37